# Computed binding of pairs of molecules (gas phase, best geometry found, against the relaxed molecules far apart, ±0.4 kJ/mol)

pair                       interaction energy (kJ/mol)
OO with N#N                -7
CC#CC1C=C1 with FC(F)F     -17
CO with FC(F)F             -17
O=C(S)CCCl with CCl        -18
ClN1CC1 with Br            -28
O=CC(=O)F with c1cnc[nH]1  -40
C[C@@](N)(O)CCl with OC=O  -44
[OH3+] with CF             -104